Calculated bonds broken and formed (gas phase, 298.15 K, bond dissociation enthalpies in kJ/mol, ±2 kJ/mol):

CC(O)CCC#N + BrBr → CC(O)(Br)CCC#N + Br; broken C-H in CC(O)CCC#N 396.9, Br-Br in BrBr 192.5; formed C-Br in CC(O)(Br)CCC#N 289.8, H-Br in Br 364.7; ΔH 589.4 - 654.5 = -65.1 kJ/mol